## Conformers of CCc1cccc(C(=O)CS)c1, computed (isolated molecules, atoms numbered as in the SMILES, hydrogens last, ±0.4 kJ/mol)

{"conformer": "1", "shape": "C1-C2-C3-C4 88°; C6-C7-C8-O9 -175°; C7-C8-C10-S11 -81°; C8-C10-S11-H23 -57°", "delta_e_kj_per_mol": 0.00}
{"conformer": "2", "shape": "C1-C2-C3-C4 90°; C6-C7-C8-O9 174°; C7-C8-C10-S11 83°; C8-C10-S11-H23 57°", "delta_e_kj_per_mol": 0.01}
{"conformer": "3", "shape": "C1-C2-C3-C4 88°; C6-C7-C8-O9 -180°; C7-C8-C10-S11 180°; C8-C10-S11-H23 1°", "delta_e_kj_per_mol": 0.07}
{"conformer": "4", "shape": "C1-C2-C3-C4 86°; C6-C7-C8-O9 -8°; C7-C8-C10-S11 82°; C8-C10-S11-H23 58°", "delta_e_kj_per_mol": 0.07}
{"conformer": "5", "shape": "C1-C2-C3-C4 83°; C6-C7-C8-O9 -1°; C7-C8-C10-S11 -180°; C8-C10-S11-H23 0°", "delta_e_kj_per_mol": 0.69}